## Heats of reaction (computed, gas phase, 298.15 K, ±3 kJ/mol)

reaction                                                                                                                          ΔH (kJ/mol)  Gibbs energy of reaction (kJ/mol)
O=[N+]([O-])c1cncc(C2CC2)c1 + ClCl (chlorine) -> O=[N+]([O-])c1cc(C2CC2)cnc1Cl + Cl (hydrogen chloride)                           -101         -99
O=[N+]([O-])c1cncc(C2CC2)c1 + O[N+](=O)[O-] (nitric acid) -> O=[N+]([O-])c1cc(C2CC2)cnc1[N+](=O)[O-] + O (water)                  -83          -77
O=[N+]([O-])c1cncc(C2CC2)c1 + 3 [H][H] (hydrogen) -> Nc1cncc(C2CC2)c1 + 2 O (water)                                               -462         -449
O=[N+]([O-])c1cncc(C2CC2)c1 + ClCl (chlorine) -> O=[N+]([O-])c1cncc(C2(Cl)CC2)c1 + Cl (hydrogen chloride)                         -111         -108
O=[N+]([O-])c1cncc(C2CC2)c1 + ClCl (chlorine) -> O=[N+]([O-])c1cnc(Cl)c(C2CC2)c1 + Cl (hydrogen chloride)                         -123         -121
O=[N+]([O-])c1cncc(C2CC2)c1 + [H][H] (hydrogen) -> CC(C)c1cncc([N+](=O)[O-])c1                                                    -153         -120
O=[N+]([O-])c1cncc(C2CC2)c1 + ClCl (chlorine) -> O=[N+]([O-])c1cncc(C2CC2Cl)c1 + Cl (hydrogen chloride)                           -113         -111
O=[N+]([O-])c1cncc(C2CC2)c1 + [H][H] (hydrogen) -> CCCc1cncc([N+](=O)[O-])c1                                                      -149         -117
O=[N+]([O-])c1cncc(CO)c1 + O[N+](=O)[O-] (nitric acid) -> O=[N+]([O-])c1cc(CO)cnc1[N+](=O)[O-] + O (water)                        -82          -77
O=[N+]([O-])c1cncc(CO)c1 -> O=Cc1cncc([N+](=O)[O-])c1 + [H][H] (hydrogen)                                                         68           33
O=[N+]([O-])c1cncc(CO)c1 + ClCl (chlorine) -> O=[N+]([O-])c1cncc(C(O)Cl)c1 + Cl (hydrogen chloride)                               -135         -130
O=[N+]([O-])c1cncc(CO)c1 + ClCl (chlorine) -> O=[N+]([O-])c1cnc(Cl)c(CO)c1 + Cl (hydrogen chloride)                               -131         -127
O=[N+]([O-])c1cncc(CO)c1 + C (methane) -> CO (methanol) + Cc1cncc([N+](=O)[O-])c1                                                 15           5
O=[N+]([O-])c1cncc(CO)c1 + O[N+](=O)[O-] (nitric acid) -> O=[N+]([O-])c1cnc([N+](=O)[O-])c(CO)c1 + O (water)                      -110         -101
O=[N+]([O-])c1cncc(CO)c1 + ClCl (chlorine) -> O=[N+]([O-])c1cncc(CO)c1Cl + Cl (hydrogen chloride)                                 -96          -94
O=[N+]([O-])c1cncc(CO)c1 + 3 [H][H] (hydrogen) -> Nc1cncc(CO)c1 + 2 O (water)                                                     -468         -454
O=[N+]([O-])c1cncc(Cl)c1 + O[N+](=O)[O-] (nitric acid) -> O=[N+]([O-])c1cnc([N+](=O)[O-])c(Cl)c1 + O (water)                      -88          -83
O=[N+]([O-])c1cncc(Cl)c1 + ClCl (chlorine) -> O=[N+]([O-])c1cncc(Cl)c1Cl + Cl (hydrogen chloride)                                 -88          -86
O=[N+]([O-])c1cncc(Cl)c1 + 3 [H][H] (hydrogen) -> Nc1cncc(Cl)c1 + 2 O (water)                                                     -473         -460
O=[N+]([O-])c1cncc(Cl)c1 + O[N+](=O)[O-] (nitric acid) -> O=[N+]([O-])c1cc(Cl)cnc1[N+](=O)[O-] + O (water)                        -76          -71
O=[N+]([O-])c1cncc(Cl)c1 + ClCl (chlorine) -> O=[N+]([O-])c1cc(Cl)cnc1Cl + Cl (hydrogen chloride)                                 -98          -96
O=[N+]([O-])c1cncc([N+](=O)[O-])c1 + ClCl (chlorine) -> O=[N+]([O-])c1cncc([N+](=O)[O-])c1Cl + Cl (hydrogen chloride)             -68          -68
O=[N+]([O-])c1cncc([N+](=O)[O-])c1 + 3 [H][H] (hydrogen) -> Nc1cncc([N+](=O)[O-])c1 + 2 O (water)                                 -482         -470
O=[N+]([O-])c1cncc([N+](=O)[O-])c1 + O[N+](=O)[O-] (nitric acid) -> O=[N+]([O-])c1cnc([N+](=O)[O-])c([N+](=O)[O-])c1 + O (water)  -71          -67
O=[N+]([O-])c1cncc([N+](=O)[O-])c1 + O[N+](=O)[O-] (nitric acid) -> O=[N+]([O-])c1cncc([N+](=O)[O-])c1[N+](=O)[O-] + O (water)    -43          -36
O=[N+]([O-])c1cncc([N+](=O)[O-])c1 + ClCl (chlorine) -> O=[N+]([O-])c1cnc(Cl)c([N+](=O)[O-])c1 + Cl (hydrogen chloride)           -98          -98
OCc1cncc(-c2ccccc2)c1 + O[N+](=O)[O-] (nitric acid) -> O=[N+]([O-])c1ncc(-c2ccccc2)cc1CO + O (water)                              -123         -114
OCc1cncc(-c2ccccc2)c1 + ClCl (chlorine) -> OCc1cncc(-c2ccccc2Cl)c1 + Cl (hydrogen chloride)                                       -115         -112
OCc1cncc(-c2ccccc2)c1 -> O=Cc1cncc(-c2ccccc2)c1 + [H][H] (hydrogen)                                                               64           29
OCc1cncc(-c2ccccc2)c1 + C (methane) -> CO (methanol) + Cc1cncc(-c2ccccc2)c1                                                       19           8
OCc1cncc(-c2ccccc2)c1 + ClCl (chlorine) -> OC(Cl)c1cncc(-c2ccccc2)c1 + Cl (hydrogen chloride)                                     -137         -132
OCc1cncc(-c2ccccc2)c1 + O[N+](=O)[O-] (nitric acid) -> O=[N+]([O-])c1ccccc1-c1cncc(CO)c1 + O (water)                              -107         -100
OCc1cncc(-c2ccccc2)c1 + ClCl (chlorine) -> OCc1cc(-c2ccccc2)cnc1Cl + Cl (hydrogen chloride)                                       -132         -129
OCc1cncc(C(F)(F)F)c1 + ClCl (chlorine) -> OC(Cl)c1cncc(C(F)(F)F)c1 + Cl (hydrogen chloride)                                       -135         -131
OCc1cncc(C(F)(F)F)c1 + O[N+](=O)[O-] (nitric acid) -> O=[N+]([O-])c1ncc(C(F)(F)F)cc1CO + O (water)                                -113         -105
OCc1cncc(C(F)(F)F)c1 + C (methane) -> CO (methanol) + Cc1cncc(C(F)(F)F)c1                                                         16           6
OCc1cncc(C(F)(F)F)c1 + ClCl (chlorine) -> OCc1cnc(Cl)c(C(F)(F)F)c1 + Cl (hydrogen chloride)                                       -116         -113
OCc1cncc(C(F)(F)F)c1 + ClCl (chlorine) -> OCc1cc(C(F)(F)F)cnc1Cl + Cl (hydrogen chloride)                                         -131         -128
OCc1cncc(C(F)(F)F)c1 + C (methane) -> Cc1cncc(CO)c1 + FC(F)F (fluoroform)                                                         15           5
OCc1cncc(C(F)(F)F)c1 + O[N+](=O)[O-] (nitric acid) -> O=[N+]([O-])c1c(CO)cncc1C(F)(F)F + O (water)                                -90          -81
OCc1cncc(C(F)(F)F)c1 -> O=Cc1cncc(C(F)(F)F)c1 + [H][H] (hydrogen)                                                                 66           31